Conformers, computed (isolated molecules, atoms numbered as in the SMILES, hydrogens last, ±0.4 kJ/mol)

CC(=O)COC(=O)CO

conformer,shape,energy above the lowest (kJ/mol)
1,C1-C2-C4-O5 175°; C2-C4-O5-C6 -72°; C4-O5-C6-O7 -8°; O5-C6-C8-O9 173°; C6-C8-O9-H17 10°; hydrogen bond O9-H···O7 2.11 Å,0.0
2,C1-C2-C4-O5 5°; C2-C4-O5-C6 80°; C4-O5-C6-O7 -2°; O5-C6-C8-O9 178°; C6-C8-O9-H17 3°; hydrogen bond O9-H···O7 2.10 Å,3.2
3,C1-C2-C4-O5 -20°; C2-C4-O5-C6 170°; C4-O5-C6-O7 -1°; O5-C6-C8-O9 178°; C6-C8-O9-H17 3°; hydrogen bond O9-H···O7 2.10 Å,6.3
4,C1-C2-C4-O5 -173°; C2-C4-O5-C6 72°; C4-O5-C6-O7 7°; O5-C6-C8-O9 -21°; C6-C8-O9-H17 46°,9.1
5,C1-C2-C4-O5 -179°; C2-C4-O5-C6 179°; C4-O5-C6-O7 0°; O5-C6-C8-O9 180°; C6-C8-O9-H17 1°; hydrogen bond O9-H···O7 2.09 Å,9.9

C#CC/C=C/C=N\CC(=O)O

conformer,shape,energy above the lowest (kJ/mol)
1,C2-C3-C4-C5 0°; C4-C5-C6-N7 180°; C6-N7-C8-C9 180°; N7-C8-C9-O10 -180°; C8-C9-O11-H20 0°; hydrogen bond O11-H···N7 1.91 Å,0.0
2,C2-C3-C4-C5 122°; C4-C5-C6-N7 179°; C6-N7-C8-C9 -179°; N7-C8-C9-O10 180°; C8-C9-O11-H20 0°; hydrogen bond O11-H···N7 1.91 Å,5.1
3,C2-C3-C4-C5 2°; C4-C5-C6-N7 179°; C6-N7-C8-C9 77°; N7-C8-C9-O10 -21°; C8-C9-O11-H20 178°,11.5
4,C2-C3-C4-C5 123°; C4-C5-C6-N7 177°; C6-N7-C8-C9 77°; N7-C8-C9-O10 -25°; C8-C9-O11-H20 178°,15.3
5,C2-C3-C4-C5 -124°; C4-C5-C6-N7 177°; C6-N7-C8-C9 77°; N7-C8-C9-O10 -24°; C8-C9-O11-H20 178°,16.3

C#CC/C=C\C=N\CC(=O)O

conformer,shape,energy above the lowest (kJ/mol)
1,C2-C3-C4-C5 122°; C4-C5-C6-N7 179°; C6-N7-C8-C9 141°; N7-C8-C9-O10 -167°; C8-C9-O11-H20 -3°; hydrogen bond O11-H···N7 1.97 Å,0.0
2,C2-C3-C4-C5 -125°; C4-C5-C6-N7 -178°; C6-N7-C8-C9 141°; N7-C8-C9-O10 -167°; C8-C9-O11-H20 -3°; hydrogen bond O11-H···N7 1.97 Å,0.2
3,C2-C3-C4-C5 122°; C4-C5-C6-N7 179°; C6-N7-C8-C9 -141°; N7-C8-C9-O10 167°; C8-C9-O11-H20 3°; hydrogen bond O11-H···N7 1.96 Å,0.2
4,C2-C3-C4-C5 -124°; C4-C5-C6-N7 -176°; C6-N7-C8-C9 -82°; N7-C8-C9-O10 30°; C8-C9-O11-H20 -177°,6.3

OBCCl

conformer,shape,energy above the lowest (kJ/mol)
1,H5-O1-B2-C3 0°; O1-B2-C3-Cl4 0°,0.0
2,H5-O1-B2-C3 178°; O1-B2-C3-Cl4 -113°,14.0
3,H5-O1-B2-C3 179°; O1-B2-C3-Cl4 133°,14.3
4,H5-O1-B2-C3 180°; O1-B2-C3-Cl4 177°,15.1